**Computed tautomeric equilibria (isolated molecules, 298.15 K, from a machine-learned potential, ±1.7 kJ/mol)**

tautomer A: tautomer B; ΔH (A to B) (kJ/mol); ΔG (A to B) (kJ/mol); B at equilibrium (%)
- CC1CC(C(N)=O)CO1: CC1CC(=C(N)O)CO1; 101.7; 98.5; <1
- CC1CC(C(N)=O)CO1: CC1CC(C(=N)O)CO1; 52.6; 55.1; <1
- CC1CC(C=O)CO1: CC1CC(=CO)CO1; 33.4; 33.2; <1